Calculated reaction enthalpies from bond strengths (gas phase, 298.15 K, bond dissociation enthalpies in kJ/mol, ±2 kJ/mol):

OCCCc1cccs1 + hydrogen bromide (Br) -> 2-bromothiophene (Brc1cccs1) + 1-propanol (CCCO): ΔH 45 kJ/mol
  broken: C-C in OCCCc1cccs1 455, Br-H in hydrogen bromide (Br) 365
  formed: C-Br in 2-bromothiophene (Brc1cccs1) 350, C-H in 1-propanol (CCCO) 425

[N-]=[N+]=CCCCC1CC1 + chlorine (ClCl) -> [N-]=[N+]=CCl + ClCCCC1CC1: ΔH -62 kJ/mol
  broken: C-C in [N-]=[N+]=CCCCC1CC1 361, Cl-Cl in chlorine (ClCl) 242
  formed: C-Cl in [N-]=[N+]=CCl 307, C-Cl in ClCCCC1CC1 358

[N-]=[N+]=CCCCF + chloromethane (CCl) -> CCC=[N+]=[N-] + FCCCl: ΔH 2 kJ/mol
  broken: C-C in [N-]=[N+]=CCCCF 302, C-Cl in chloromethane (CCl) 350
  formed: C-C in CCC=[N+]=[N-] 298, C-Cl in FCCCl 352

[N-]=[N+]=NCCCBr + chlorine (ClCl) -> [N-]=[N+]=NCCC(Cl)Br + hydrogen chloride (Cl): ΔH -110 kJ/mol
  broken: C-H in [N-]=[N+]=NCCCBr 416, Cl-Cl in chlorine (ClCl) 242
  formed: C-Cl in [N-]=[N+]=NCCC(Cl)Br 337, H-Cl in hydrogen chloride (Cl) 431

[SiH3]CCCBr + methane (C) -> bromoethane (CCBr) + CC[SiH3]: ΔH 13 kJ/mol
  broken: C-C in [SiH3]CCCBr 366, C-H in methane (C) 438
  formed: C-C in bromoethane (CCBr) 378, C-H in CC[SiH3] 413

C#CC(Br)CC + water (O) -> C#CC(Br)C(C)O + hydrogen ([H][H]): ΔH 70 kJ/mol
  broken: C-H in C#CC(Br)CC 402, O-H in water (O) 496
  formed: C-O in C#CC(Br)C(C)O 393, H-H in hydrogen ([H][H]) 435

C=C(C)C(Br)CC + hydrogen chloride (Cl) -> C=C(C)C(Br)CCCl + hydrogen ([H][H]): ΔH 65 kJ/mol
  broken: C-H in C=C(C)C(Br)CC 425, Cl-H in hydrogen chloride (Cl) 431
  formed: C-Cl in C=C(C)C(Br)CCCl 356, H-H in hydrogen ([H][H]) 435